Calculated vibrations (gas phase, harmonic)

**CO/C(CP(C)C)=N/CC(C)=O, C8H16NO2P**

Harmonic vibrations (cm^-1): 30, 44, 54, 90, 101, 114, 142, 181, 189, 206, 230, 243, 254, 271, 308, 329, 344, 433, 453, 502, 543, 568, 675, 699, 725, 764, 766, 798, 834, 844, 889, 922, 932, 970, 1016, 1050, 1081, 1114, 1178, 1184, 1219, 1231, 1244, 1277, 1317, 1322, 1336, 1355, 1396, 1459, 1462, 1464, 1466, 1470, 1475, 1479, 1481, 1487, 1491, 1508, 1721, 1774, 3010, 3023, 3035, 3050, 3053, 3072, 3088, 3110, 3121, 3123, 3130, 3130, 3130, 3132, 3166, 3167
Zero-point energy: 147.3 kcal/mol
Entropy at 298.15 K (vibrations below 60 cm^-1 counted as 60): 517.1 J/(mol K)
Rotational constants (GHz): 0.976, 0.598, 0.446

**CO/C(CP(C)C)=N\CC(C)=O, C8H16NO2P**

Harmonic vibrations (cm^-1): 35, 45, 55, 75, 87, 100, 121, 148, 191, 210, 213, 217, 245, 263, 284, 332, 356, 372, 459, 483, 565, 643, 677, 697, 730, 756, 799, 815, 835, 847, 876, 903, 943, 973, 977, 1068, 1088, 1136, 1153, 1182, 1196, 1215, 1218, 1278, 1315, 1319, 1336, 1365, 1394, 1456, 1465, 1468, 1469, 1476, 1477, 1484, 1486, 1487, 1512, 1519, 1720, 1783, 3013, 3024, 3027, 3038, 3045, 3059, 3068, 3112, 3115, 3116, 3119, 3121, 3125, 3140, 3158, 3163
Zero-point energy: 147.0 kcal/mol
Entropy at 298.15 K (vibrations below 60 cm^-1 counted as 60): 525.9 J/(mol K)
Rotational constants (GHz): 1.343, 0.483, 0.422

**CO/C(CP(C)C)=N\CC(C)C, C9H20NOP**

Harmonic vibrations (cm^-1): 33, 34, 49, 79, 110, 118, 129, 177, 199, 212, 218, 222, 228, 248, 256, 280, 290, 338, 368, 410, 423, 518, 593, 663, 698, 730, 754, 802, 822, 843, 853, 900, 905, 931, 942, 966, 971, 986, 1060, 1122, 1143, 1153, 1176, 1182, 1208, 1213, 1220, 1277, 1310, 1318, 1325, 1333, 1373, 1398, 1405, 1418, 1456, 1462, 1466, 1475, 1476, 1478, 1485, 1496, 1498, 1509, 1512, 1519, 1520, 1723, 2992, 3020, 3024, 3024, 3028, 3028, 3036, 3042, 3059, 3092, 3098, 3108, 3113, 3115, 3116, 3120, 3120, 3126, 3134, 3157
Zero-point energy: 176.6 kcal/mol
Entropy at 298.15 K (vibrations below 60 cm^-1 counted as 60): 534.5 J/(mol K)
Rotational constants (GHz): 1.230, 0.411, 0.332

**CO/C(CP(C)C)=N/CC1CC1, C9H18NOP**

Harmonic vibrations (cm^-1): 27, 51, 56, 75, 95, 116, 180, 191, 203, 212, 219, 245, 267, 278, 284, 325, 376, 457, 475, 576, 672, 696, 729, 761, 783, 801, 813, 836, 842, 859, 900, 925, 948, 963, 968, 1026, 1044, 1050, 1079, 1101, 1139, 1160, 1185, 1187, 1204, 1211, 1227, 1234, 1299, 1316, 1319, 1332, 1358, 1435, 1461, 1464, 1468, 1474, 1475, 1480, 1481, 1488, 1491, 1510, 1521, 1730, 3004, 3024, 3029, 3048, 3052, 3057, 3114, 3116, 3118, 3124, 3128, 3129, 3138, 3143, 3165, 3170, 3225, 3238
Zero-point energy: 163.2 kcal/mol
Entropy at 298.15 K (vibrations below 60 cm^-1 counted as 60): 513.4 J/(mol K)
Rotational constants (GHz): 0.868, 0.592, 0.421

**CO/C(CP(C)C)=N\CCC(C)=O, C9H18NO2P**

Harmonic vibrations (cm^-1): 34, 44, 70, 81, 92, 114, 120, 133, 153, 181, 194, 209, 210, 220, 265, 280, 308, 372, 384, 403, 486, 522, 583, 620, 660, 698, 730, 755, 768, 797, 806, 843, 868, 904, 939, 955, 974, 980, 1042, 1072, 1090, 1131, 1148, 1182, 1196, 1214, 1219, 1266, 1273, 1311, 1318, 1335, 1353, 1383, 1397, 1455, 1464, 1466, 1468, 1475, 1477, 1484, 1485, 1488, 1511, 1516, 1519, 1720, 1766, 3023, 3027, 3036, 3038, 3041, 3046, 3055, 3094, 3112, 3115, 3117, 3117, 3119, 3121, 3124, 3142, 3154, 3160
Zero-point energy: 165.3 kcal/mol
Entropy at 298.15 K (vibrations below 60 cm^-1 counted as 60): 543.3 J/(mol K)
Rotational constants (GHz): 1.047, 0.461, 0.431

**CO/C(CP(C)C)=N/CCCO, C8H18NO2P**

Harmonic vibrations (cm^-1): 25, 32, 66, 90, 106, 115, 179, 189, 208, 223, 238, 242, 256, 263, 323, 334, 358, 389, 466, 515, 560, 632, 655, 690, 725, 765, 768, 812, 839, 865, 902, 920, 927, 966, 972, 999, 1058, 1108, 1119, 1135, 1177, 1181, 1221, 1226, 1242, 1253, 1305, 1319, 1326, 1336, 1384, 1392, 1402, 1461, 1463, 1466, 1472, 1478, 1478, 1481, 1490, 1497, 1500, 1519, 1523, 1721, 2978, 3013, 3026, 3032, 3036, 3049, 3063, 3075, 3084, 3086, 3114, 3125, 3126, 3127, 3130, 3131, 3168, 3668
Zero-point energy: 163.5 kcal/mol
Entropy at 298.15 K (vibrations below 60 cm^-1 counted as 60): 512.8 J/(mol K)
Rotational constants (GHz): 1.153, 0.494, 0.405